## Effects of one substituent (computed, isolated molecules, 298.15 K, machine-learned potential, ±2 kJ/mol)

### Bond dissociation enthalpy

substituent: molecule | product | bond dissociation enthalpy (kJ/mol)
- methoxycarbonyl: COC(=O)CC(N)CS | COC(=O)C[CH]CS + [NH2] | 365
- H: CC(N)CS | C[CH]CS + [NH2] | 360
- benzyl: NC(CS)CCc1ccccc1 | [NH2] + SC[CH]CCc1ccccc1 | 361
- cyclopropyl: NC(CS)CC1CC1 | [NH2] + SC[CH]CC1CC1 | 361
- trifluoromethyl: NC(CS)CC(F)(F)F | [NH2] + FC(F)(F)C[CH]CS | 359
- phenyl: NC(CS)Cc1ccccc1 | [NH2] + SC[CH]Cc1ccccc1 | 363
- hydroxy: NC(CO)CS | [NH2] + OC[CH]CS | 365
- cyano: N#CCC(N)CS | N#CC[CH]CS + [NH2] | 365
- isopropyl: CC(C)CC(N)CS | CC(C)C[CH]CS + [NH2] | 359
- vinyl: C=CCC(N)CS | C=CC[CH]CS + [NH2] | 363
- formyl: NC(CS)CC=O | [NH2] + O=CC[CH]CS | 363
- methylsulfonyl: CS(=O)(=O)CC(N)CS | CS(=O)(=O)C[CH]CS + [NH2] | 358

- aminomethyl: CC(C)c1cccc(NC(=O)CCN)c1 | CC(C)c1c[c]ccc1 + [NH]C(=O)CCN | 469
- bromo: CC(C)c1cccc(NC(=O)CBr)c1 | CC(C)c1c[c]ccc1 + [NH]C(=O)CBr | 471
- fluoro: CC(C)c1cccc(NC(=O)CF)c1 | CC(C)c1c[c]ccc1 + [NH]C(=O)CF | 480
- dimethylamino: CC(C)c1cccc(NC(=O)CN(C)C)c1 | CC(C)c1c[c]ccc1 + CN(C)CC([NH])=O | 481
- tert-butyl: CC(C)c1cccc(NC(=O)CC(C)(C)C)c1 | CC(C)c1c[c]ccc1 + CC(C)(C)CC([NH])=O | 462
- nitro: CC(C)c1cccc(NC(=O)C[N+](=O)[O-])c1 | CC(C)c1c[c]ccc1 + [NH]C(=O)C[N+](=O)[O-] | 474
- hydroxymethyl: CC(C)c1cccc(NC(=O)CCO)c1 | CC(C)c1c[c]ccc1 + [NH]C(=O)CCO | 465
- acetamido: CC(=O)NCC(=O)Nc1cccc(C(C)C)c1 | CC(=O)NCC([NH])=O + CC(C)c1c[c]ccc1 | 473
- methoxycarbonyl: COC(=O)CC(=O)Nc1cccc(C(C)C)c1 | COC(=O)CC([NH])=O + CC(C)c1c[c]ccc1 | 473
- acetoxy: CC(=O)OCC(=O)Nc1cccc(C(C)C)c1 | CC(=O)OCC([NH])=O + CC(C)c1c[c]ccc1 | 467
- cyclopropyl: CC(C)c1cccc(NC(=O)CC2CC2)c1 | CC(C)c1c[c]ccc1 + [NH]C(=O)CC1CC1 | 464
- mercapto: CC(C)c1cccc(NC(=O)CS)c1 | CC(C)c1c[c]ccc1 + [NH]C(=O)CS | 470

### Proton affinity

substituent: molecule | product | proton affinity (kJ/mol)
- trifluoromethoxy: CC(=O)Oc1cc(OC(F)(F)F)n[nH]1 | CC(=O)Oc1cc(OC(F)(F)F)[nH+][nH]1 | 890
- H: CC(=O)Oc1ccn[nH]1 | CC(=O)Oc1cc[nH+][nH]1 | 918
- dimethylamino: CC(=O)Oc1cc(N(C)C)n[nH]1 | CC(=O)Oc1cc(N(C)C)[nH+][nH]1 | 965
- chloro: CC(=O)Oc1cc(Cl)n[nH]1 | CC(=O)Oc1cc(Cl)[nH+][nH]1 | 896
- isopropyl: CC(=O)Oc1cc(C(C)C)n[nH]1 | CC(=O)Oc1cc(C(C)C)[nH+][nH]1 | 943
- methylsulfonyl: CC(=O)Oc1cc(S(C)(=O)=O)n[nH]1 | CC(=O)Oc1cc(S(C)(=O)=O)[nH+][nH]1 | 886
- fluoro: CC(=O)Oc1cc(F)n[nH]1 | CC(=O)Oc1cc(F)[nH+][nH]1 | 884
- phenyl: CC(=O)Oc1cc(-c2ccccc2)n[nH]1 | CC(=O)Oc1cc(-c2ccccc2)[nH+][nH]1 | 937
- benzyl: CC(=O)Oc1cc(Cc2ccccc2)n[nH]1 | CC(=O)Oc1cc(Cc2ccccc2)[nH+][nH]1 | 953
- trifluoromethyl: CC(=O)Oc1cc(C(F)(F)F)n[nH]1 | CC(=O)Oc1cc(C(F)(F)F)[nH+][nH]1 | 875
- methoxycarbonyl: COC(=O)c1cc(OC(C)=O)[nH]n1 | COC(=O)c1cc(OC(C)=O)[nH][nH+]1 | 918
- tert-butyl: CC(=O)Oc1cc(C(C)(C)C)n[nH]1 | CC(=O)Oc1cc(C(C)(C)C)[nH+][nH]1 | 948